# Reaction enthalpies from bond strengths (calculated, isolated molecules, 298.15 K, bond dissociation enthalpies in kJ/mol, ±2 kJ/mol)

CC(C)(C)CC=CF + bromine (BrBr) → FC=CCBr + CC(C)(C)Br
Broken: C-C in CC(C)(C)CC=CF 303.3, Br-Br in bromine (BrBr) 192.5
Formed: C-Br in FC=CCBr 232.3, C-Br in CC(C)(C)Br 297.3
ΔH = 495.8 - 529.6 = -33.8 kJ/mol

COc1cnc(F)cn1 + hydrogen ([H][H]) → COc1cnccn1 + hydrogen fluoride (F)
Broken: C-F in COc1cnc(F)cn1 524.7, H-H in hydrogen ([H][H]) 435.4
Formed: C-H in COc1cnccn1 459.2, F-H in hydrogen fluoride (F) 570.3
ΔH = 960.1 - 1029.5 = -69.4 kJ/mol

COC1=NCCO1 + chlorine (ClCl) → hydrogen chloride (Cl) + COC1=NC(Cl)CO1
Broken: H-C in COC1=NCCO1 376.1, Cl-Cl in chlorine (ClCl) 242.0
Formed: H-Cl in hydrogen chloride (Cl) 431.1, C-Cl in COC1=NC(Cl)CO1 320.9
ΔH = 618.1 - 752.0 = -133.9 kJ/mol

O=C(S)CO + chloromethane (CCl) → CC(O)C(=O)S + hydrogen chloride (Cl)
Broken: C-H in O=C(S)CO 343.4, C-Cl in chloromethane (CCl) 349.7
Formed: C-C in CC(O)C(=O)S 309.5, H-Cl in hydrogen chloride (Cl) 431.1
ΔH = 693.1 - 740.6 = -47.5 kJ/mol

O=C(O)CC(=O)NCF + water (O) → O=C(CO)NCF + formic acid (O=CO)
Broken: C-C in O=C(O)CC(=O)NCF 372.8, O-H in water (O) 496.4
Formed: C-O in O=C(CO)NCF 382.6, C-H in formic acid (O=CO) 411.6
ΔH = 869.2 - 794.2 = 75.0 kJ/mol